Vibrations of NCCC(=O)CO, C4H9NO2 (computed, gas phase, harmonic)

Harmonic vibrations (cm^-1): 42, 99, 145, 200, 292, 317, 374, 400, 463, 485, 664, 807, 835, 888, 938, 975, 1062, 1094, 1124, 1151, 1209, 1222, 1280, 1315, 1356, 1402, 1432, 1447, 1463, 1496, 1509, 1661, 1765, 3011, 3015, 3036, 3044, 3085, 3093, 3514, 3598, 3721
Zero-point energy: 85.8 kcal/mol
Entropy at 298.15 K (vibrations below 60 cm^-1 counted as 60): 369.1 J/(mol K)
Rotational constants (GHz): 6.388, 1.399, 1.269